# Computed enthalpies of isomers of C13H18F2N2O2S (gas phase, 298.15 K, ±1.3 kJ/mol)

isomer: ΔH relative to the lowest isomer listed (kJ/mol)
- CO[C@@H]1CN[C@H](OC[C@@H]2c3scnc3C[C@@H]2C(F)F)C1: 12.5
- CO[C@@H]1CN[C@@H](OC[C@H]2c3scnc3C[C@H]2C(F)F)C1: 5.0
- CO[C@@H]1CN[C@@H](OC[C@H]2c3scnc3C[C@@H]2C(F)F)C1: 0.9
- CO[C@@H]1CN[C@@H](OC[C@@H]2c3scnc3C[C@H]2C(F)F)C1: 0.0